Conformers (calculated, isolated molecules, atoms numbered as in the SMILES, hydrogens last, machine-learned potential, ±0.004 eV):

CC(=O)COC(=O)[C@@H]([C@@H](O)/C=N/O)[C@]1(OC2CCC2)CCCSC1

conformer: shape | ΔE (eV)
- 1: C1-C2-C4-O5 21°; C2-C4-O5-C6 83°; C4-O5-C6-O7 -1°; O5-C6-C8-C9 -48°; C6-C8-C9-O10 -179°; C8 on C14 equatorial; O15 on C14 axial; hydrogen bond O10-H···N12 2.01 Å | 0.000
- 2: C1-C2-C4-O5 -3°; C2-C4-O5-C6 82°; C4-O5-C6-O7 0°; O5-C6-C8-C9 116°; C6-C8-C9-O10 -83°; C8 on C14 equatorial; O15 on C14 axial; hydrogen bond O10-H···N12 2.01 Å | 0.087
- 3: C1-C2-C4-O5 8°; C2-C4-O5-C6 80°; C4-O5-C6-O7 -2°; O5-C6-C8-C9 74°; C6-C8-C9-O10 51°; C8 on C14 equatorial; O15 on C14 axial; hydrogen bond O10-H···N12 2.03 Å | 0.139
- 4: C1-C2-C4-O5 168°; C2-C4-O5-C6 -72°; C4-O5-C6-O7 -1°; O5-C6-C8-C9 121°; C6-C8-C9-O10 -58°; C8 on C14 equatorial; O15 on C14 axial | 0.143
- 5: C1-C2-C4-O5 -7°; C2-C4-O5-C6 85°; C4-O5-C6-O7 -6°; O5-C6-C8-C9 126°; C6-C8-C9-O10 177°; hydrogen bond O10-H···O15 1.87 Å | 0.165

CC(=O)COC(=O)[C@@H]([C@@H](O)/C=N\O)[C@@]1(OC2CCC2)CCCSC1

- 1: C1-C2-C4-O5 169°; C2-C4-O5-C6 -72°; C4-O5-C6-O7 -7°; O5-C6-C8-C9 -85°; C6-C8-C9-O10 63°; C8 on C14 equatorial; O15 on C14 axial; hydrogen bond O10-H···O3 1.94 Å | 0.000
- 2: C1-C2-C4-O5 16°; C2-C4-O5-C6 75°; C4-O5-C6-O7 -3°; O5-C6-C8-C9 131°; C6-C8-C9-O10 -53°; C8 on C14 equatorial; O15 on C14 axial | 0.090
- 3: C1-C2-C4-O5 177°; C2-C4-O5-C6 -143°; C4-O5-C6-O7 -12°; O5-C6-C8-C9 146°; C6-C8-C9-O10 179°; hydrogen bond O10-H···O13 2.06 Å | 0.215
- 4: C1-C2-C4-O5 -174°; C2-C4-O5-C6 71°; C4-O5-C6-O7 3°; O5-C6-C8-C9 155°; C6-C8-C9-O10 -50°; hydrogen bond O10-H···O7 2.16 Å | 0.244
- 5: C1-C2-C4-O5 -168°; C2-C4-O5-C6 70°; C4-O5-C6-O7 3°; O5-C6-C8-C9 -31°; C6-C8-C9-O10 -48° | 0.246

CC(=O)COC(=O)[C@@H]([C@@H](O)/C=N\O)[C@]1(OC2CCC2)CCCSC1

- 1: C1-C2-C4-O5 -172°; C2-C4-O5-C6 70°; C4-O5-C6-O7 8°; O5-C6-C8-C9 99°; C6-C8-C9-O10 -69°; hydrogen bond O10-H···O3 2.00 Å | 0.000
- 2: C1-C2-C4-O5 -173°; C2-C4-O5-C6 69°; C4-O5-C6-O7 9°; O5-C6-C8-C9 103°; C6-C8-C9-O10 -68°; hydrogen bond O10-H···O3 2.01 Å | 0.100
- 3: C1-C2-C4-O5 -2°; C2-C4-O5-C6 81°; C4-O5-C6-O7 -1°; O5-C6-C8-C9 144°; C6-C8-C9-O10 93°; C8 on C14 equatorial; O15 on C14 axial; hydrogen bond O10-H···O15 1.84 Å | 0.120
- 4: C1-C2-C4-O5 167°; C2-C4-O5-C6 -71°; C4-O5-C6-O7 -1°; O5-C6-C8-C9 116°; C6-C8-C9-O10 -72°; hydrogen bond O10-H···O13 2.08 Å | 0.170
- 5: C1-C2-C4-O5 16°; C2-C4-O5-C6 -172°; C4-O5-C6-O7 0°; O5-C6-C8-C9 -35°; C6-C8-C9-O10 -164°; hydrogen bond O10-H···O13 2.17 Å | 0.202